**Calculated reaction enthalpies from bond strengths (gas phase, 298.15 K, bond dissociation enthalpies in kJ/mol, machine-learned potential, ±2 kJ/mol)**

O=Cn1ncnn1 + O (water) -> O=C(O)n1ncnn1 + [H][H] (hydrogen); broken C-H in O=Cn1ncnn1 412, O-H in O (water) 496; formed C-O in O=C(O)n1ncnn1 466, H-H in [H][H] (hydrogen) 435; ΔH 908 - 901 = 7 kJ/mol

O=[N+]([O-])C1CCCOC1 + ClCl (chlorine) -> Cl (hydrogen chloride) + O=[N+]([O-])C1CCC(Cl)OC1; broken H-C in O=[N+]([O-])C1CCCOC1 406, Cl-Cl in ClCl (chlorine) 242; formed H-Cl in Cl (hydrogen chloride) 431, C-Cl in O=[N+]([O-])C1CCC(Cl)OC1 358; ΔH 648 - 789 = -141 kJ/mol